Relaxed molecules: calculated positions (Å); atoms in the order of the SMILES, hydrogens last

## N#CC[C@H](O)[C@H](O)F

C4 [C@H]: H11, O5, C6 anticlockwise seen from C3
C6 [C@H]: H13, O7, F8 anticlockwise seen from C4

14
N#CC[C@H](O)[C@H](O)F
N -2.524 1.868 0.481
C -1.626 1.230 0.832
C -0.491 0.396 1.222
C -0.094 -0.564 0.101
O 0.923 -1.446 0.532
C 0.379 0.158 -1.152
O 0.760 -0.715 -2.130
F 1.474 0.935 -0.756
H -0.759 -0.184 2.103
H 0.351 1.040 1.474
H -0.945 -1.188 -0.170
H 1.703 -0.917 0.728
H -0.359 0.840 -1.564
H 1.207 -1.454 -1.700

## C=C[C@H](N)C(=O)NCOC

C3 [C@H]: H14, N4, C5 anticlockwise seen from C2

22
C=C[C@H](N)C(=O)NCOC
C -1.138 3.222 -1.306
C -0.390 2.122 -1.361
C -0.795 0.781 -0.810
N -1.988 0.753 0.023
C 0.411 0.146 -0.101
O 1.530 0.223 -0.578
N 0.112 -0.509 1.045
C 1.092 -1.252 1.791
O 1.031 -2.636 1.567
C 1.452 -2.998 0.264
H -2.122 3.230 -0.858
H -0.780 4.153 -1.720
H 0.591 2.147 -1.818
H -0.975 0.111 -1.657
H -2.004 1.562 0.633
H -2.820 0.799 -0.548
H -0.866 -0.569 1.276
H 2.071 -0.853 1.518
H 0.910 -1.120 2.854
H 1.444 -4.082 0.224
H 0.776 -2.603 -0.497
H 2.458 -2.624 0.062

## CO/C(CCCl)=N/CC1CCC1

C3=N7 E: O2 and C8 on opposite sides

28
CO/C(CCCl)=N/CC1CCC1
C -1.822 -2.110 -0.832
O -0.626 -2.000 -1.601
C 0.172 -0.954 -1.286
C 1.416 -0.999 -2.131
C 2.256 -2.229 -1.847
Cl 2.859 -2.217 -0.163
N -0.167 -0.123 -0.400
C 0.728 0.976 -0.063
C 0.165 1.783 1.089
C -1.273 2.335 0.988
C -1.447 2.027 2.492
C -0.254 1.052 2.383
H -2.327 -2.994 -1.206
H -2.441 -1.226 -0.961
H -1.583 -2.219 0.224
H 1.114 -1.036 -3.179
H 2.008 -0.100 -1.976
H 3.130 -2.264 -2.489
H 1.675 -3.137 -1.964
H 0.860 1.636 -0.928
H 1.715 0.593 0.215
H 0.861 2.592 1.325
H -1.887 1.674 0.377
H -1.401 3.364 0.657
H -1.201 2.891 3.107
H -2.404 1.622 2.817
H 0.461 1.019 3.203
H -0.590 0.043 2.150

## C=C[C@H]1NC(=O)[C@@H]1[C@@H]1CO1

19
C=C[C@H]1NC(=O)[C@@H]1[C@@H]1CO1
C -1.454 1.777 -2.188
C -0.503 0.884 -1.921
C -0.534 -0.023 -0.742
N -0.224 -1.430 -1.029
C 0.801 -1.532 -0.132
O 1.478 -2.452 0.241
C 0.717 -0.028 0.189
C 0.470 0.341 1.616
C 0.898 -0.519 2.718
O -0.475 -0.481 2.300
H -2.326 1.869 -1.554
H -1.388 2.436 -3.041
H 0.364 0.793 -2.568
H -1.458 0.096 -0.174
H -0.770 -2.149 -1.475
H 1.555 0.534 -0.225
H 0.349 1.402 1.811
H 1.413 -1.442 2.487
H 1.083 -0.077 3.688

## C[S@](=O)NC(=O)NC(C)(C)C

25
C[S@](=O)NC(=O)NC(C)(C)C
C 4.248 -0.217 0.306
S 2.718 0.517 -0.266
O 2.934 1.966 -0.235
N 1.827 -0.006 1.061
C 0.410 0.034 1.069
O -0.173 0.148 2.129
N -0.174 -0.099 -0.140
C -1.628 -0.101 -0.360
C -2.267 -1.288 0.354
C -2.235 1.213 0.123
C -1.820 -0.234 -1.865
H 4.133 -1.295 0.375
H 5.010 0.049 -0.420
H 4.492 0.219 1.273
H 2.183 0.278 1.967
H 0.419 -0.246 -0.938
H -3.341 -1.298 0.162
H -1.844 -2.223 -0.012
H -2.103 -1.222 1.426
H -1.780 2.054 -0.399
H -2.079 1.337 1.191
H -3.305 1.216 -0.079
H -2.883 -0.247 -2.100
H -1.380 -1.162 -2.233
H -1.364 0.606 -2.390

## C=C(C)CN(C)C(=O)CB(O)O

26
C=C(C)CN(C)C(=O)CB(O)O
C 1.461 -2.760 1.889
C 1.336 -1.874 0.899
C 2.444 -0.958 0.478
C 0.045 -1.746 0.137
N -0.535 -0.413 0.261
C -1.173 -0.113 1.528
C -0.461 0.448 -0.780
O 0.152 0.142 -1.809
C -1.141 1.790 -0.634
B -1.267 2.633 -1.976
O -0.678 2.273 -3.134
O -2.007 3.778 -1.899
H 2.390 -2.872 2.430
H 0.638 -3.403 2.172
H 3.343 -1.130 1.068
H 2.676 -1.098 -0.578
H 2.146 0.085 0.593
H 0.216 -1.920 -0.924
H -0.681 -2.473 0.504
H -1.157 0.952 1.731
H -0.618 -0.616 2.317
H -2.207 -0.463 1.548
H -0.569 2.392 0.080
H -2.127 1.676 -0.181
H -0.208 1.432 -2.976
H -2.018 4.236 -2.743

## Nc1ccc(CC=C=CO)cc1

23
Nc1ccc(CC=C=CO)cc1
N -2.611 -1.269 -3.004
C -1.884 -0.640 -1.990
C -1.660 0.736 -2.022
C -0.993 1.365 -0.977
C -0.531 0.648 0.122
C 0.227 1.320 1.240
C 1.715 1.104 1.107
C 2.447 0.450 1.975
C 3.169 -0.210 2.845
O 3.410 -1.562 2.822
C -0.757 -0.728 0.145
C -1.425 -1.365 -0.889
H -2.404 -2.249 -3.113
H -2.581 -0.793 -3.890
H -2.016 1.317 -2.864
H -0.834 2.435 -1.021
H 0.021 2.392 1.219
H -0.102 0.938 2.206
H 2.181 1.511 0.214
H 3.655 0.268 3.681
H 2.980 -1.928 2.045
H -0.407 -1.309 0.989
H -1.600 -2.433 -0.843

## C/C(=C\[Si](C)(C)C)[N+](=O)[O-]

C2=C3 E: N8 and Si4 on opposite sides

23
C/C(=C\[Si](C)(C)C)[N+](=O)[O-]
C -2.025 0.942 -0.866
C -0.790 0.496 -1.569
C 0.327 -0.026 -1.063
Si 0.695 -0.370 0.746
C 2.410 -1.097 0.801
C -0.538 -1.597 1.426
C 0.646 1.222 1.719
N -0.858 0.680 -3.048
O -1.895 1.159 -3.489
O 0.098 0.352 -3.733
H -2.893 0.388 -1.217
H -2.219 1.996 -1.050
H -1.912 0.783 0.204
H 1.087 -0.268 -1.801
H 2.463 -2.026 0.232
H 2.707 -1.317 1.828
H 3.142 -0.406 0.383
H -0.279 -1.862 2.452
H -1.553 -1.201 1.432
H -0.540 -2.512 0.833
H 0.937 1.040 2.755
H -0.347 1.670 1.726
H 1.339 1.953 1.302